# Computed molecules in contact (gas phase, best geometry found, against the relaxed molecules far apart, from a machine-learned potential, ±0.1 kcal/mol)

pair: interaction energy (kcal/mol), closest contact
N/C=C/C=C/S with c1cnc[nH]1: -7.9, H···N 2.08 Å